# Enthalpies of isomers (computed, gas phase, 298.15 K)

## C15H12N6O2S (±1 kcal/mol)

isomer: ΔH relative to the lowest isomer listed (kcal/mol)
- COc1cnc(N(C)c2ncnc3sc(O)nc23)c2ccncc12: 0.0
- c1ccc2c(Oc3nsc(COCc4nnn[nH]4)n3)cccc2c1: 33.7
- O=S(=O)(Nc1ccccc1/N=N/c1ccccn1)c1ccncn1: 39.6
- NS(=O)(=O)/C=C/c1cnnnc1/C=N\c1cccc2ncccc12: 61.2

## C4H9N5 (±0.4 kcal/mol)

- CC(C)Nc1nn[nH]n1: 0.0
- C[C@@H](CN)c1nn[nH]n1: 1.2
- CN(C)c1[nH]nnc1N: 8.7

## C5H9NO2S (±0.19 kcal/mol)

- CS/C=C/[C@@H](O)C(N)=O: 0.0
- CS/C=C\[C@@H](O)C(N)=O: 0.2